Tautomeric equilibria (calculated, isolated molecules, 298.15 K, ±1.7 kJ/mol)

tautomer A	tautomer B	ΔH (A to B) (kJ/mol)	ΔG (A to B) (kJ/mol)
C=C(O)OC=CCCO	CC(=O)OC=CCCO	-107.9	-109.9